**Heats of reaction (computed, isolated molecules, 298.15 K, ±0.5 to 1.1 kcal/mol)**

reaction: reaction enthalpy (kcal/mol), Gibbs energy of reaction (kcal/mol)
CC1CC(F)CC(S)S1 + OO = CC1CC(F)CC(S)S1=O + O: -52.2, -50.5
CC1CC(F)CC(S)S1 + ClCl = FC1CC(S)SC(CCl)C1 + Cl: -27.3, -26.8
CC1CC(F)CC(S)S1 + ClCl = CC1(Cl)CC(F)CC(S)S1 + Cl: -30.3, -29.3
CC1CC(NO)c2ccccc2C1(C)P(C)C + ClCl = CC1CC(NO)c2ccccc2C1(CCl)P(C)C + Cl: -28.3, -27.4
CC1CC(NO)c2ccccc2C1(C)P(C)C + ClCl = CP(C)C1(C)c2ccccc2C(NO)CC1CCl + Cl: -27.3, -26.9
CC1CC(NO)c2ccccc2C1(C)P(C)C + O[N+](=O)[O-] = CC1CC(NO)c2cc([N+](=O)[O-])ccc2C1(C)P(C)C + O: -30.9, -29.2
CC1CC(NO)c2ccccc2C1(C)P(C)C + ClCl = CC1CC(NO)c2cccc(Cl)c2C1(C)P(C)C + Cl: -20.5, -19.5
CC1CC(NO)c2ccccc2C1(C)P(C)C + O[N+](=O)[O-] = CC1CC(NO)c2ccc([N+](=O)[O-])cc2C1(C)P(C)C + O: -29.7, -28.3
CC1CC(NO)c2ccccc2C1(C)P(C)C + ClCl = CC1CC(NO)c2ccc(Cl)cc2C1(C)P(C)C + Cl: -29.6, -29.0
CC1CC(O)CC(Cl)C1 = CC1CC(=O)CC(Cl)C1 + [H][H]: 15.6, 6.5
CC1CC(O)CC(Cl)C1 + ClCl = CC1CC(Cl)CC(O)C1Cl + Cl: -32.5, -31.6
CC1CC(O)CC(Cl)C1 + O = CC1CC(O)CC(O)C1 + Cl: 6.0, 6.4
CC1CC(O)CC(Cl)C1 = CC1CC=CC(Cl)C1 + O: 11.0, -0.6
CC1CC(O)CC(Cl)C1 + ClCl = CC1CC(Cl)CC(O)(Cl)C1 + Cl: -35.4, -34.6
CC1CC(O)CC(Cl)C1 = CC1C=CCC(O)C1 + Cl: 16.5, 5.4
CC1CC(O)CC(Cl)C1 = CC1C=CCC(Cl)C1 + O: 10.8, -0.8
CC1CC(O)CC(Cl)C1 = CC1CC=CC(O)C1 + Cl: 16.9, 5.8
CC1CC(S)C(Nc2cnnn2[Si](C)(C)C)CCO1 + ClCl = CC1(Cl)CC(S)C(Nc2cnnn2[Si](C)(C)C)CCO1 + Cl: -35.5, -34.3
CC1CC(S)C(Nc2cnnn2[Si](C)(C)C)CCO1 + O[N+](=O)[O-] = CC1CC(S)C(Nc2c([N+](=O)[O-])nnn2[Si](C)(C)C)CCO1 + O: -27.1, -24.7
CC1CC(S)C(Nc2cnnn2[Si](C)(C)C)CCO1 + ClCl = CC1CC(S)C(Nc2c(Cl)nnn2[Si](C)(C)C)CCO1 + Cl: -26.8, -25.9
CC1CC(S)C(Nc2cnnn2[Si](C)(C)C)CCO1 + ClCl = CC1OCCC(Nc2cnnn2[Si](C)(C)C)C(S)C1Cl + Cl: -28.3, -27.4
CC1CC1(N)C=NO + [H][H] = CCC(C)(N)C=NO: -35.0, -26.9
CC1CC1(N)C=NO + [H][H] = CCCC(N)C=NO: -31.6, -24.2
CC1CC1(N)C=NO + ClCl = NC1(C=NO)CC1CCl + Cl: -28.5, -28.1
CC1CC1(N)C=NO + [H][H] = CC1CC1(N)CNO: -13.2, -4.5
CC1CC1(N)C=NO + ClCl = CC1C(Cl)C1(N)C=NO + Cl: -27.4, -27.0
CC1CC1(N)C=NO + C = C=NO + CC1CC1(C)N: 8.2, 6.6
CC1CC1NNC(F)(F)F + [H][H] = CCCCNNC(F)(F)F: -32.8, -24.9
CC1CC1NNC(F)(F)F + ClCl = CC1(Cl)CC1NNC(F)(F)F + Cl: -30.0, -29.2
CC1CC1NNC(F)(F)F + ClCl = FC(F)(F)NNC1CC1CCl + Cl: -28.3, -27.9
CC1CC1NNC(F)(F)F + [H][H] = CC(C)CNNC(F)(F)F: -35.4, -27.4
CC1CC1OCP(C)C + [H][H] = CC(C)COCP(C)C: -37.2, -29.3
CC1CC1OCP(C)C + ClCl = CC1CC1OC(Cl)P(C)C + Cl: -32.7, -32.1
CC1CC1OCP(C)C + ClCl = CC1CC1(Cl)OCP(C)C + Cl: -32.0, -30.7
CC1CC1OCP(C)C + [H][H] = CCC(C)OCP(C)C: -38.7, -30.7
CC1CC1P(C)C + [H][H] = CC(C)CP(C)C: -34.3, -26.1
CC1CC1P(C)C + [H][H] = CCC(C)P(C)C: -32.6, -24.6
CC1CC1P(C)C + ClCl = CC1CC1P(C)CCl + Cl: -27.5, -26.8
CC1CC1P(C)C + ClCl = CP(C)C1CC1CCl + Cl: -29.3, -28.7
CC1CC1SCO + ClCl = OCSC1CC1CCl + Cl: -28.6, -28.1
CC1CC1SCO + ClCl = CC1CC1SC(O)Cl + Cl: -31.1, -30.5
CC1CC1SCO = CC1CC1SC=O + [H][H]: 11.4, 3.0
CC1CC1SCO + [H][H] = CCCCSCO: -34.1, -26.5
CC1CC1SCO + [H][H] = CC(C)CSCO: -36.0, -27.9
CC1CC1SCO + OO = CC1CC1S(=O)CO + O: -52.3, -50.6